**Enthalpies of homolysis, calculated (gas phase, 298.15 K, ±2 kJ/mol)**

FC(F)(F)CC1CCC1:

| bond | radicals formed | enthalpy of homolysis (kJ/mol) |
| --- | --- | --- |
| C-C | [CH2]C(F)(F)F + [CH]1CCC1 | 393.7 |
| C-H | FC(F)(F)C[C]1CCC1 + [H] | 412.9 |
| C-H | FC(F)(F)CC1C[CH]C1 + [H] | 420.0 |
| C-H | FC(F)(F)CC1[CH]CC1 + [H] | 421.2 |
| C-C | F[C](F)F + [CH2]C1CCC1 | 422.0 |
| C-H | FC(F)(F)[CH]C1CCC1 + [H] | 423.7 |
| C-F | [F] + F[C](F)CC1CCC1 | 534.8 |

FC(F)(F)CCSc1nnsn1:

| bond | radicals formed | enthalpy of homolysis (kJ/mol) |
| --- | --- | --- |
| C-S | [CH2]CC(F)(F)F + [S]c1nnsn1 | 313.7 |
| C-C | [CH2]C(F)(F)F + [CH2]Sc1nnsn1 | 361.7 |
| C-S | FC(F)(F)CC[S] + [c]1nnsn1 | 388.1 |
| C-H | FC(F)(F)C[CH]Sc1nnsn1 + [H] | 399.6 |
| C-C | F[C](F)F + [CH2]CSc1nnsn1 | 416.9 |
| C-H | FC(F)(F)[CH]CSc1nnsn1 + [H] | 427.1 |
| C-F | [F] + F[C](F)CCSc1nnsn1 | 533.0 |